# Conformers (calculated, isolated molecules, atoms numbered as in the SMILES, hydrogens last, ±0.004 eV)

## CC(=O)C/C=C\C(=O)OCC(F)(F)F

{"conformer": "1", "shape": "C1-C2-C4-C5 -175°; C2-C4-C5-C6 172°; C5-C6-C7-O8 2°; C6-C7-O9-C10 -179°; C7-O9-C10-C11 103°", "energy_above_the_lowest_ev": 0.000}
{"conformer": "2", "shape": "C1-C2-C4-C5 -160°; C2-C4-C5-C6 71°; C5-C6-C7-O8 -1°; C6-C7-O9-C10 179°; C7-O9-C10-C11 176°", "energy_above_the_lowest_ev": 0.009}
{"conformer": "3", "shape": "C1-C2-C4-C5 -160°; C2-C4-C5-C6 71°; C5-C6-C7-O8 -2°; C6-C7-O9-C10 -179°; C7-O9-C10-C11 102°", "energy_above_the_lowest_ev": 0.011}
{"conformer": "4", "shape": "C1-C2-C4-C5 96°; C2-C4-C5-C6 -106°; C5-C6-C7-O8 12°; C6-C7-O9-C10 -179°; C7-O9-C10-C11 -178°", "energy_above_the_lowest_ev": 0.028}

## CSc1ccc2cccc(C(=O)O)c2c1

{"conformer": "1", "shape": "C1-S2-C3-C4 178°; C9-C10-C11-O12 -179°; C10-C11-O13-H24 -180°", "energy_above_the_lowest_ev": 0.000}
{"conformer": "2", "shape": "C1-S2-C3-C4 -180°; C9-C10-C11-O12 17°; C10-C11-O13-H24 178°", "energy_above_the_lowest_ev": 0.086}
{"conformer": "3", "shape": "C1-S2-C3-C4 -58°; C9-C10-C11-O12 167°; C10-C11-O13-H24 179°", "energy_above_the_lowest_ev": 0.118}
{"conformer": "4", "shape": "C1-S2-C3-C4 59°; C9-C10-C11-O12 23°; C10-C11-O13-H24 178°", "energy_above_the_lowest_ev": 0.171}
{"conformer": "5", "shape": "C1-S2-C3-C4 -180°; C9-C10-C11-O12 141°; C10-C11-O13-H24 -7°", "energy_above_the_lowest_ev": 0.216}

## O=C(O)[C@@H]1CC[C@@H]2N[C@@](Cl)(C(=O)Oc3ncsn3)CC[C@@H]2O1

{"conformer": "1", "shape": "O1-C2-O3-H23 1°; O1-C2-C4-C5 -30°; N8-C9-C11-O12 -8°; C9-C11-O13-C14 -176°; C11-O13-C14-N15 84°", "energy_above_the_lowest_ev": 0.000}
{"conformer": "2", "shape": "O1-C2-O3-H23 179°; O1-C2-C4-C5 -61°; N8-C9-C11-O12 137°; C9-C11-O13-C14 -178°; C11-O13-C14-N15 77°; hydrogen bond O3-H···O22 1.87 Å", "energy_above_the_lowest_ev": 0.007}
{"conformer": "3", "shape": "O1-C2-O3-H23 179°; O1-C2-C4-C5 -61°; N8-C9-C11-O12 131°; C9-C11-O13-C14 174°; C11-O13-C14-N15 -84°; hydrogen bond O3-H···O22 1.87 Å", "energy_above_the_lowest_ev": 0.010}
{"conformer": "4", "shape": "O1-C2-O3-H23 178°; O1-C2-C4-C5 -49°; N8-C9-C11-O12 -22°; C9-C11-O13-C14 177°; C11-O13-C14-N15 94°; hydrogen bond O3-H···O22 1.89 Å", "energy_above_the_lowest_ev": 0.015}
{"conformer": "5", "shape": "O1-C2-O3-H23 1°; O1-C2-C4-C5 -31°; N8-C9-C11-O12 134°; C9-C11-O13-C14 175°; C11-O13-C14-N15 -91°", "energy_above_the_lowest_ev": 0.045}

## O=C(O)[C@@H]1CC[C@@H]2N[C@@](Cl)(C(=O)Oc3ncsn3)CC[C@H]2O1

{"conformer": "1", "shape": "O1-C2-O3-H23 0°; O1-C2-C4-C5 -25°; N8-C9-C11-O12 137°; C9-C11-O13-C14 176°; C11-O13-C14-N15 -77°", "energy_above_the_lowest_ev": 0.000}
{"conformer": "2", "shape": "O1-C2-O3-H23 1°; O1-C2-C4-C5 -25°; N8-C9-C11-O12 -23°; C9-C11-O13-C14 175°; C11-O13-C14-N15 -79°", "energy_above_the_lowest_ev": 0.009}
{"conformer": "3", "shape": "O1-C2-O3-H23 1°; O1-C2-C4-C5 128°; N8-C9-C11-O12 134°; C9-C11-O13-C14 -174°; C11-O13-C14-N15 70°", "energy_above_the_lowest_ev": 0.012}
{"conformer": "4", "shape": "O1-C2-O3-H23 178°; O1-C2-C4-C5 -28°; N8-C9-C11-O12 -22°; C9-C11-O13-C14 172°; C11-O13-C14-N15 -73°; hydrogen bond O3-H···O22 2.04 Å", "energy_above_the_lowest_ev": 0.012}
{"conformer": "5", "shape": "O1-C2-O3-H23 0°; O1-C2-C4-C5 -84°; N8-C9-C11-O12 141°; C9-C11-O13-C14 179°; C11-O13-C14-N15 85°", "energy_above_the_lowest_ev": 0.133}

## O=C(O)[C@@H]1CC[C@@H]2N[C@](Cl)(C(=O)Oc3ncsn3)CC[C@H]2O1

{"conformer": "1", "shape": "O1-C2-O3-H23 -179°; O1-C2-C4-C5 -61°; N8-C9-C11-O12 23°; C9-C11-O13-C14 -173°; C11-O13-C14-N15 73°; hydrogen bond O3-H···O22 1.88 Å", "energy_above_the_lowest_ev": 0.000}
{"conformer": "2", "shape": "O1-C2-O3-H23 -179°; O1-C2-C4-C5 -62°; N8-C9-C11-O12 -138°; C9-C11-O13-C14 -177°; C11-O13-C14-N15 81°; hydrogen bond O3-H···O22 1.88 Å", "energy_above_the_lowest_ev": 0.020}
{"conformer": "3", "shape": "O1-C2-O3-H23 -1°; O1-C2-C4-C5 101°; N8-C9-C11-O12 21°; C9-C11-O13-C14 -172°; C11-O13-C14-N15 70°", "energy_above_the_lowest_ev": 0.073}
{"conformer": "4", "shape": "O1-C2-O3-H23 -1°; O1-C2-C4-C5 95°; N8-C9-C11-O12 22°; C9-C11-O13-C14 -173°; C11-O13-C14-N15 75°", "energy_above_the_lowest_ev": 0.094}
{"conformer": "5", "shape": "O1-C2-O3-H23 2°; O1-C2-C4-C5 -1°; N8-C9-C11-O12 22°; C9-C11-O13-C14 -172°; C11-O13-C14-N15 72°", "energy_above_the_lowest_ev": 0.127}

## CC(C)(C)C=C=CC1CC1

{"conformer": "1", "shape": "C1-C2-C5-C6 4°; C6-C7-C8-C9 12°", "energy_above_the_lowest_ev": 0.000}
{"conformer": "2", "shape": "C1-C2-C5-C6 120°; C6-C7-C8-C9 -146°", "energy_above_the_lowest_ev": 0.002}
{"conformer": "3", "shape": "C1-C2-C5-C6 118°; C6-C7-C8-C9 -10°", "energy_above_the_lowest_ev": 0.007}
{"conformer": "4", "shape": "C1-C2-C5-C6 -1°; C6-C7-C8-C9 -146°", "energy_above_the_lowest_ev": 0.110}